Calculated conformers (isolated molecules, atoms numbered as in the SMILES, hydrogens last, from a machine-learned potential, ±0.4 kJ/mol)

**CNc1cnccn1**

| conformer | shape | relative energy (kJ/mol) |
| --- | --- | --- |
| 1 | C1-N2-C3-C4 170° | 0.0 |
| 2 | C1-N2-C3-C4 -15° | 1.0 |

**CNc1cncnc1B(O)O**

| conformer | shape | relative energy (kJ/mol) |
| --- | --- | --- |
| 1 | C1-N2-C3-C4 12°; N7-C8-B9-O10 2°; C8-B9-O10-H18 0°; C8-B9-O11-H19 179°; hydrogen bond N2-H···O11 2.06 Å; hydrogen bond O10-H···N7 2.20 Å | 0.0 |
| 2 | C1-N2-C3-C4 13°; N7-C8-B9-O10 6°; C8-B9-O10-H18 -179°; C8-B9-O11-H19 180°; hydrogen bond N2-H···O11 1.99 Å | 41.8 |

**CNc1cncnc1C#Cc1ccccc1CNc1cc(C)c[nH]1**

| conformer | shape | relative energy (kJ/mol) |
| --- | --- | --- |
| 1 | C1-N2-C3-C4 9°; C15-C16-C17-N18 -108°; C16-C17-N18-C19 165°; C17-N18-C19-C20 8° | 0.0 |
| 2 | C1-N2-C3-C4 13°; C15-C16-C17-N18 -108°; C16-C17-N18-C19 59°; C17-N18-C19-C20 86° | 4.5 |
| 3 | C1-N2-C3-C4 16°; C15-C16-C17-N18 -101°; C16-C17-N18-C19 -173°; C17-N18-C19-C20 -94°; hydrogen bond N24-H···N7 2.08 Å | 4.9 |
| 4 | C1-N2-C3-C4 16°; C15-C16-C17-N18 -85°; C16-C17-N18-C19 -60°; C17-N18-C19-C20 101° | 7.1 |
| 5 | C1-N2-C3-C4 15°; C15-C16-C17-N18 -51°; C16-C17-N18-C19 -78°; C17-N18-C19-C20 21° | 10.4 |

**CNc1cncnc1C[C@H](O)C=O**

| conformer | shape | relative energy (kJ/mol) |
| --- | --- | --- |
| 1 | C1-N2-C3-C4 9°; N7-C8-C9-C10 -67°; C8-C9-C10-O11 61°; C9-C10-O11-H23 -26°; C9-C10-C12-O13 -29°; hydrogen bond N2-H···O13 2.14 Å; hydrogen bond O11-H···N7 1.99 Å | 0.0 |
| 2 | C1-N2-C3-C4 10°; N7-C8-C9-C10 -96°; C8-C9-C10-O11 -71°; C9-C10-O11-H23 -126°; C9-C10-C12-O13 124°; hydrogen bond N2-H···O11 2.05 Å; hydrogen bond O11-H···O13 2.01 Å | 1.1 |
| 3 | C1-N2-C3-C4 -13°; N7-C8-C9-C10 -6°; C8-C9-C10-O11 63°; C9-C10-O11-H23 -62°; C9-C10-C12-O13 -39°; hydrogen bond O11-H···N7 2.06 Å | 5.6 |
| 4 | C1-N2-C3-C4 13°; N7-C8-C9-C10 13°; C8-C9-C10-O11 -65°; C9-C10-O11-H23 63°; C9-C10-C12-O13 -33°; hydrogen bond O11-H···N7 2.05 Å | 5.8 |

**CNc1cncnc1CCO**

| conformer | shape | relative energy (kJ/mol) |
| --- | --- | --- |
| 1 | C1-N2-C3-C4 -13°; N7-C8-C9-C10 -9°; C8-C9-C10-O11 65°; C9-C10-O11-H22 -66°; hydrogen bond O11-H···N7 2.10 Å | 0.0 |
| 2 | C1-N2-C3-C4 -9°; N7-C8-C9-C10 92°; C8-C9-C10-O11 69°; C9-C10-O11-H22 -171°; hydrogen bond N2-H···O11 2.07 Å | 2.0 |
| 3 | C1-N2-C3-C4 11°; N7-C8-C9-C10 -100°; C8-C9-C10-O11 -77°; C9-C10-O11-H22 -92°; hydrogen bond N2-H···O11 2.01 Å | 8.9 |
| 4 | C1-N2-C3-C4 -114°; N7-C8-C9-C10 -27°; C8-C9-C10-O11 70°; C9-C10-O11-H22 -60°; hydrogen bond O11-H···N7 2.06 Å | 12.0 |
| 5 | C1-N2-C3-C4 -14°; N7-C8-C9-C10 -4°; C8-C9-C10-O11 180°; C9-C10-O11-H22 180° | 13.1 |

**CNc1cncnc1N(C(=O)Nc1nncnc1OC)C(F)F**

| conformer | shape | relative energy (kJ/mol) |
| --- | --- | --- |
| 1 | C1-N2-C3-C4 -12°; N7-C8-N9-C10 -53°; C8-N9-C10-O11 -178°; N9-C10-N12-C13 -180°; C10-N12-C13-N14 -126°; hydrogen bond N12-H···N7 2.07 Å | 0.0 |
| 2 | C1-N2-C3-C4 14°; N7-C8-N9-C10 -41°; C8-N9-C10-O11 142°; N9-C10-N12-C13 -32°; C10-N12-C13-N14 -2° | 4.7 |
| 3 | C1-N2-C3-C4 10°; N7-C8-N9-C10 57°; C8-N9-C10-O11 176°; N9-C10-N12-C13 171°; C10-N12-C13-N14 -34°; hydrogen bond N12-H···N7 2.05 Å | 8.2 |
| 4 | C1-N2-C3-C4 17°; N7-C8-N9-C10 -106°; C8-N9-C10-O11 -163°; N9-C10-N12-C13 -172°; C10-N12-C13-N14 -128° | 8.4 |
| 5 | C1-N2-C3-C4 4°; N7-C8-N9-C10 -131°; C8-N9-C10-O11 5°; N9-C10-N12-C13 -176°; C10-N12-C13-N14 -8°; hydrogen bond N2-H···O11 1.94 Å | 10.1 |